## Computed conformers (isolated molecules, atoms numbered as in the SMILES, hydrogens last, from a machine-learned potential, ±0.1 kcal/mol)

### CC(=O)N[C@@H]1CC[C@H]2CCCCN[C@@H]21

| conformer | shape | ΔE (kcal/mol) |
| --- | --- | --- |
| 1 | C1-C2-N4-C5 178°; C2-N4-C5-C6 -83° | 0.00 |
| 2 | C1-C2-N4-C5 -174°; C2-N4-C5-C6 -77° | 0.07 |
| 3 | C1-C2-N4-C5 -172°; C2-N4-C5-C6 -69°; hydrogen bond N4-H···N13 2.10 Å | 0.22 |
| 4 | C1-C2-N4-C5 -174°; C2-N4-C5-C6 -172° | 0.27 |
| 5 | C1-C2-N4-C5 173°; C2-N4-C5-C6 66° | 1.06 |

### CC(=O)N[C@@H]1CC[C@H]2CCCCN[C@H]21

| conformer | shape | ΔE (kcal/mol) |
| --- | --- | --- |
| 1 | C1-C2-N4-C5 -180°; C2-N4-C5-C6 -164°; hydrogen bond N13-H···O3 2.14 Å | 0.00 |
| 2 | C1-C2-N4-C5 176°; C2-N4-C5-C6 -88° | 2.04 |
| 3 | C1-C2-N4-C5 178°; C2-N4-C5-C6 -161°; hydrogen bond N13-H···O3 2.12 Å | 2.34 |
| 4 | C1-C2-N4-C5 -177°; C2-N4-C5-C6 59° | 3.09 |
| 5 | C1-C2-N4-C5 -1°; C2-N4-C5-C6 -127° | 3.78 |

### CC(=O)N[C@@H]1CC[C@@H]2CN(C(F)F)c3nncnc3[C@@H]2OC1

| conformer | shape | ΔE (kcal/mol) |
| --- | --- | --- |
| 1 | C1-C2-N4-C5 175°; C2-N4-C5-C6 -80°; C9-N10-C11-F12 -53° | 0.00 |
| 2 | C1-C2-N4-C5 177°; C2-N4-C5-C6 -81°; C9-N10-C11-F12 -57° | 0.60 |
| 3 | C1-C2-N4-C5 179°; C2-N4-C5-C6 -80°; C9-N10-C11-F12 -53° | 2.59 |
| 4 | C1-C2-N4-C5 -179°; C2-N4-C5-C6 69°; C9-N10-C11-F12 55° | 3.16 |
| 5 | C1-C2-N4-C5 -178°; C2-N4-C5-C6 -142°; C9-N10-C11-F12 -56° | 4.31 |

### CC(=O)N[C@@H]1CC[C@@H]2COO[C@@]2(CO)C[C@@H]1O

| conformer | shape | ΔE (kcal/mol) |
| --- | --- | --- |
| 1 | C1-C2-N4-C5 -173°; C2-N4-C5-C6 70°; O11-C12-C13-O14 -172°; C12-C13-O14-H32 -61°; C15-C16-O17-H36 -177°; hydrogen bond O14-H···O17 1.79 Å; hydrogen bond O17-H···O3 1.72 Å | 0.00 |
| 2 | C1-C2-N4-C5 -170°; C2-N4-C5-C6 -152°; O11-C12-C13-O14 72°; C12-C13-O14-H32 -62°; C15-C16-O17-H36 14°; hydrogen bond O17-H···O14 2.12 Å | 0.58 |
| 3 | C1-C2-N4-C5 171°; C2-N4-C5-C6 -169°; O11-C12-C13-O14 54°; C12-C13-O14-H32 -50°; C15-C16-O17-H36 -79°; hydrogen bond O14-H···O11 2.26 Å; hydrogen bond O17-H···O3 1.83 Å | 0.80 |
| 4 | C1-C2-N4-C5 -174°; C2-N4-C5-C6 71°; O11-C12-C13-O14 49°; C12-C13-O14-H32 -51°; C15-C16-O17-H36 177°; hydrogen bond O14-H···O11 2.22 Å; hydrogen bond O17-H···O3 1.82 Å | 1.00 |
| 5 | C1-C2-N4-C5 175°; C2-N4-C5-C6 -156°; O11-C12-C13-O14 -68°; C12-C13-O14-H32 53°; C15-C16-O17-H36 165°; hydrogen bond O14-H···O10 2.05 Å | 1.80 |